Isomers, calculated (gas phase, 298.15 K)

**C17H25F4NOS (±1.4 kJ/mol)**

| isomer | enthalpy above the lowest of these (kJ/mol) |
| --- | --- |
| C=CC[C@]12[C@H](C[C@H]3CC[C@@H]3C(F)(F)F)CC[C@H]1[C@@H](F)SN2CCO | 9 |
| C=CC[C@]12[C@H](C[C@@H]3CC[C@H]3C(F)(F)F)CC[C@H]1[C@H](F)SN2CCO | 0 |
| C=CC[C@]12[C@H](C[C@@H]3CC[C@H]3C(F)(F)F)CC[C@H]1[C@@H](F)SN2CCO | 6 |
| C=CC[C@]12[C@H](C[C@H]3CC[C@H]3C(F)(F)F)CC[C@H]1[C@H](F)SN2CCO | 12 |

**C8H10F2S (±0.9 kJ/mol)**

| isomer | enthalpy above the lowest of these (kJ/mol) |
| --- | --- |
| CS/C=C/C=C/C=C\C(F)F | 8 |
| CS/C=C/C=C/C=C/C(F)F | 0 |
| CS/C=C/C=C\C=C/C(F)F | 15 |
| CS/C=C/C=C\C=C\C(F)F | 6 |

**C14H12N2O (±1.1 kJ/mol)**

| isomer | enthalpy above the lowest of these (kJ/mol) |
| --- | --- |
| O=C1N[C@H](c2ccccc2)[C@H]1c1ccncc1 | 0 |
| O=C1N[C@H](c2ccccc2)[C@@H]1c1ccncc1 | 0 |

**C9H15FN4O3 (±3 kJ/mol)**

| isomer | enthalpy above the lowest of these (kJ/mol) |
| --- | --- |
| C[C@]1(F)[C@H](O)CC[C@H](C(=O)O)[C@H](NN)N1C#N | 0 |
| CC(C)(C)CC(=O)ON(CN)c1nc(F)no1 | 155 |